**Calculated enthalpies of homolysis (gas phase, 298.15 K, ±0.02 eV)**

**CCC1CC([N+](=O)[O-])OC1=O**

{"bond": "C-C", "radicals_formed": "[CH3] + [CH2]C1CC([N+](=O)[O-])OC1=O", "enthalpy_of_homolysis_ev": 3.943}
{"bond": "C-C", "radicals_formed": "[CH2]C + O=C1[CH]CC([N+](=O)[O-])O1", "enthalpy_of_homolysis_ev": 3.716}
{"bond": "C-H", "radicals_formed": "[CH2]CC1CC([N+](=O)[O-])OC1=O + [H]", "enthalpy_of_homolysis_ev": 4.405}
{"bond": "C-H", "radicals_formed": "C[CH]C1CC([N+](=O)[O-])OC1=O + [H]", "enthalpy_of_homolysis_ev": 4.327}
{"bond": "C-H", "radicals_formed": "CC[C]1CC([N+](=O)[O-])OC1=O + [H]", "enthalpy_of_homolysis_ev": 3.985}
{"bond": "C-H", "radicals_formed": "CCC1[CH]C([N+](=O)[O-])OC1=O + [H]", "enthalpy_of_homolysis_ev": 4.340}
{"bond": "C-H", "radicals_formed": "CCC1C[C]([N+](=O)[O-])OC1=O + [H]", "enthalpy_of_homolysis_ev": 4.174}
{"bond": "C-N", "radicals_formed": "CCC1C[CH]OC1=O + O=[N+][O-]", "enthalpy_of_homolysis_ev": 2.562}

**CCC1CCC(=O)O1**

{"bond": "C-C", "radicals_formed": "[CH3] + [CH2]C1CCC(=O)O1", "enthalpy_of_homolysis_ev": 3.956}
{"bond": "C-C", "radicals_formed": "[CH2]C + O=C1CC[CH]O1", "enthalpy_of_homolysis_ev": 3.866}
{"bond": "C-H", "radicals_formed": "[CH2]CC1CCC(=O)O1 + [H]", "enthalpy_of_homolysis_ev": 4.419}
{"bond": "C-H", "radicals_formed": "C[CH]C1CCC(=O)O1 + [H]", "enthalpy_of_homolysis_ev": 4.332}
{"bond": "C-H", "radicals_formed": "CC[C]1CCC(=O)O1 + [H]", "enthalpy_of_homolysis_ev": 4.168}
{"bond": "C-H", "radicals_formed": "CCC1[CH]CC(=O)O1 + [H]", "enthalpy_of_homolysis_ev": 4.300}
{"bond": "C-H", "radicals_formed": "CCC1C[CH]C(=O)O1 + [H]", "enthalpy_of_homolysis_ev": 4.133}

**CN(C)C1CC(Br)OC1=O**

{"bond": "C-N", "radicals_formed": "[CH3] + C[N]C1CC(Br)OC1=O", "enthalpy_of_homolysis_ev": 3.374}
{"bond": "C-N", "radicals_formed": "C[N]C + O=C1[CH]CC(Br)O1", "enthalpy_of_homolysis_ev": 3.197}
{"bond": "C-Br", "radicals_formed": "CN(C)C1C[CH]OC1=O + [Br]", "enthalpy_of_homolysis_ev": 2.981}
{"bond": "C-H", "radicals_formed": "[CH2]N(C)C1CC(Br)OC1=O + [H]", "enthalpy_of_homolysis_ev": 4.052}
{"bond": "C-H", "radicals_formed": "CN(C)[C]1CC(Br)OC1=O + [H]", "enthalpy_of_homolysis_ev": 3.440}
{"bond": "C-H", "radicals_formed": "CN(C)C1[CH]C(Br)OC1=O + [H]", "enthalpy_of_homolysis_ev": 4.230}
{"bond": "C-H", "radicals_formed": "CN(C)C1C[C](Br)OC1=O + [H]", "enthalpy_of_homolysis_ev": 4.257}

**CN(C)C1CC(C#N)C(=O)O1**

{"bond": "C-N", "radicals_formed": "[CH3] + C[N]C1CC(C#N)C(=O)O1", "enthalpy_of_homolysis_ev": 3.536}
{"bond": "C-N", "radicals_formed": "C[N]C + N#CC1C[CH]OC1=O", "enthalpy_of_homolysis_ev": 3.651}
{"bond": "C-C", "radicals_formed": "CN(C)C1C[CH]C(=O)O1 + [C]#N", "enthalpy_of_homolysis_ev": 4.753}
{"bond": "C-H", "radicals_formed": "[CH2]N(C)C1CC(C#N)C(=O)O1 + [H]", "enthalpy_of_homolysis_ev": 4.084}
{"bond": "C-H", "radicals_formed": "CN(C)[C]1CC(C#N)C(=O)O1 + [H]", "enthalpy_of_homolysis_ev": 4.093}
{"bond": "C-H", "radicals_formed": "CN(C)C1[CH]C(C#N)C(=O)O1 + [H]", "enthalpy_of_homolysis_ev": 4.340}
{"bond": "C-H", "radicals_formed": "CN(C)C1C[C](C#N)C(=O)O1 + [H]", "enthalpy_of_homolysis_ev": 3.778}

**CN(C)C1CC(C#N)OC1=O**

{"bond": "C-N", "radicals_formed": "[CH3] + C[N]C1CC(C#N)OC1=O", "enthalpy_of_homolysis_ev": 3.360}
{"bond": "C-N", "radicals_formed": "C[N]C + N#CC1C[CH]C(=O)O1", "enthalpy_of_homolysis_ev": 3.204}
{"bond": "C-C", "radicals_formed": "CN(C)C1C[CH]OC1=O + [C]#N", "enthalpy_of_homolysis_ev": 4.888}
{"bond": "C-H", "radicals_formed": "[CH2]N(C)C1CC(C#N)OC1=O + [H]", "enthalpy_of_homolysis_ev": 4.046}
{"bond": "C-H", "radicals_formed": "CN(C)[C]1CC(C#N)OC1=O + [H]", "enthalpy_of_homolysis_ev": 3.461}
{"bond": "C-H", "radicals_formed": "CN(C)C1[CH]C(C#N)OC1=O + [H]", "enthalpy_of_homolysis_ev": 4.342}
{"bond": "C-H", "radicals_formed": "CN(C)C1C[C](C#N)OC1=O + [H]", "enthalpy_of_homolysis_ev": 3.822}

**CN(C)C1CC(C(=O)O)OC1=O**

{"bond": "C-N", "radicals_formed": "[CH3] + C[N]C1CC(C(=O)O)OC1=O", "enthalpy_of_homolysis_ev": 3.386}
{"bond": "C-N", "radicals_formed": "C[N]C + O=C1[CH]CC(C(=O)O)O1", "enthalpy_of_homolysis_ev": 3.211}
{"bond": "C-C", "radicals_formed": "CN(C)C1C[CH]OC1=O + O=[C]O", "enthalpy_of_homolysis_ev": 3.825}
{"bond": "C-O", "radicals_formed": "CN(C)C1CC([C]=O)OC1=O + [OH]", "enthalpy_of_homolysis_ev": 4.775}
{"bond": "C-H", "radicals_formed": "[CH2]N(C)C1CC(C(=O)O)OC1=O + [H]", "enthalpy_of_homolysis_ev": 4.122}
{"bond": "C-H", "radicals_formed": "CN(C)[C]1CC(C(=O)O)OC1=O + [H]", "enthalpy_of_homolysis_ev": 3.428}
{"bond": "C-H", "radicals_formed": "CN(C)C1[CH]C(C(=O)O)OC1=O + [H]", "enthalpy_of_homolysis_ev": 4.313}
{"bond": "C-H", "radicals_formed": "CN(C)C1C[C](C(=O)O)OC1=O + [H]", "enthalpy_of_homolysis_ev": 3.865}
{"bond": "O-H", "radicals_formed": "CN(C)C1CC(C([O])=O)OC1=O + [H]", "enthalpy_of_homolysis_ev": 4.831}